Reaction thermochemistry (computed, isolated molecules, 298.15 K, machine-learned potential, ±0.8 kcal/mol)

reaction	ΔH (kcal/mol)	ΔG (kcal/mol)
COCOc1cccc(Cl)c1 + ClCl ⇌ ClCOCOc1cccc(Cl)c1 + Cl	-31.3	-30.2
COCOc1cccc(N(C)C)c1 + ClCl ⇌ COCOc1cc(N(C)C)ccc1Cl + Cl	-27.8	-27.3